Conformers (calculated, isolated molecules, atoms numbered as in the SMILES, hydrogens last, ±0.4 kJ/mol)

C[C@@H]1NCC[C@@H](OCCO)[C@@H]1C#N:

{"conformer": "1", "shape": "C5-C6-O7-C8 -167°; C6-O7-C8-C9 164°; O7-C8-C9-O10 -62°; C8-C9-O10-H28 54°; C1 on C2 equatorial; O7 on C6 axial; C12 on C11 axial", "relative_energy_kj_per_mol": 0.00}
{"conformer": "2", "shape": "C5-C6-O7-C8 -86°; C6-O7-C8-C9 -90°; O7-C8-C9-O10 -58°; C8-C9-O10-H28 45°; C1 on C2 equatorial; O7 on C6 axial; C12 on C11 axial", "relative_energy_kj_per_mol": 5.54}
{"conformer": "3", "shape": "C5-C6-O7-C8 -129°; C6-O7-C8-C9 -84°; O7-C8-C9-O10 69°; C8-C9-O10-H28 75°; C1 on C2 equatorial; O7 on C6 axial; C12 on C11 axial", "relative_energy_kj_per_mol": 10.21}
{"conformer": "4", "shape": "C5-C6-O7-C8 -79°; C6-O7-C8-C9 -177°; O7-C8-C9-O10 178°; C8-C9-O10-H28 73°; C1 on C2 equatorial; O7 on C6 axial; C12 on C11 axial", "relative_energy_kj_per_mol": 10.45}
{"conformer": "5", "shape": "C5-C6-O7-C8 -152°; C6-O7-C8-C9 88°; O7-C8-C9-O10 -178°; C8-C9-O10-H28 -74°; C1 on C2 equatorial; O7 on C6 axial; C12 on C11 axial", "relative_energy_kj_per_mol": 13.79}

C[C@@H]1NCC[C@H](OCCO)[C@@H]1C#N:

{"conformer": "1", "shape": "C5-C6-O7-C8 160°; C6-O7-C8-C9 144°; O7-C8-C9-O10 -66°; C8-C9-O10-H28 65°; C1 on C2 equatorial; O7 on C6 equatorial; C12 on C11 axial", "relative_energy_kj_per_mol": 0.00}
{"conformer": "2", "shape": "C5-C6-O7-C8 70°; C6-O7-C8-C9 166°; O7-C8-C9-O10 -61°; C8-C9-O10-H28 57°; C1 on C2 equatorial; O7 on C6 equatorial; C12 on C11 axial", "relative_energy_kj_per_mol": 2.38}
{"conformer": "3", "shape": "C5-C6-O7-C8 171°; C6-O7-C8-C9 -166°; O7-C8-C9-O10 60°; C8-C9-O10-H28 -55°; C1 on C2 equatorial; O7 on C6 equatorial; C12 on C11 axial", "relative_energy_kj_per_mol": 4.43}
{"conformer": "4", "shape": "C5-C6-O7-C8 71°; C6-O7-C8-C9 -179°; O7-C8-C9-O10 62°; C8-C9-O10-H28 -54°; C1 on C2 equatorial; O7 on C6 equatorial; C12 on C11 axial", "relative_energy_kj_per_mol": 5.84}
{"conformer": "5", "shape": "C5-C6-O7-C8 -178°; C6-O7-C8-C9 -63°; O7-C8-C9-O10 80°; C8-C9-O10-H28 177°; C1 on C2 equatorial; O7 on C6 equatorial; C12 on C11 axial", "relative_energy_kj_per_mol": 9.55}

C[C@@H]1NCC[C@H](OCCO)[C@H]1C#N:

{"conformer": "1", "shape": "C5-C6-O7-C8 74°; C6-O7-C8-C9 152°; O7-C8-C9-O10 -64°; C8-C9-O10-H28 56°; C1 on C2 equatorial; O7 on C6 equatorial; C12 on C11 equatorial", "relative_energy_kj_per_mol": 0.00}
{"conformer": "2", "shape": "C5-C6-O7-C8 94°; C6-O7-C8-C9 80°; O7-C8-C9-O10 64°; C8-C9-O10-H28 -79°; C1 on C2 equatorial; O7 on C6 equatorial; C12 on C11 equatorial", "relative_energy_kj_per_mol": 1.20}
{"conformer": "3", "shape": "C5-C6-O7-C8 77°; C6-O7-C8-C9 151°; O7-C8-C9-O10 -65°; C8-C9-O10-H28 56°; C1 on C2 equatorial; O7 on C6 equatorial; C12 on C11 equatorial", "relative_energy_kj_per_mol": 2.85}
{"conformer": "4", "shape": "C5-C6-O7-C8 132°; C6-O7-C8-C9 -176°; O7-C8-C9-O10 61°; C8-C9-O10-H28 -53°; C1 on C2 equatorial; O7 on C6 equatorial; C12 on C11 equatorial", "relative_energy_kj_per_mol": 3.13}